**Conformers, computed (gas phase, atoms numbered as in the SMILES, hydrogens last, machine-learned potential, ±0.004 eV)**

COC(=O)CC(=O)/C=C\CC(F)(F)F:

conformer	shape	relative energy (eV)
1	C1-O2-C3-O4 -1°; O2-C3-C5-C6 -77°; C3-C5-C6-O7 129°; C5-C6-C8-C9 164°; C8-C9-C10-C11 -157°	0.000
2	C1-O2-C3-O4 -1°; O2-C3-C5-C6 -172°; C3-C5-C6-O7 114°; C5-C6-C8-C9 -176°; C8-C9-C10-C11 176°	0.004
3	C1-O2-C3-O4 0°; O2-C3-C5-C6 -169°; C3-C5-C6-O7 112°; C5-C6-C8-C9 -166°; C8-C9-C10-C11 159°	0.005
4	C1-O2-C3-O4 -1°; O2-C3-C5-C6 -78°; C3-C5-C6-O7 130°; C5-C6-C8-C9 161°; C8-C9-C10-C11 -139°	0.006
5	C1-O2-C3-O4 0°; O2-C3-C5-C6 173°; C3-C5-C6-O7 -116°; C5-C6-C8-C9 -178°; C8-C9-C10-C11 174°	0.007

C[Si](C)(C)COC(=O)OCS:

conformer	shape	relative energy (eV)
1	C1-Si2-C5-O6 -62°; Si2-C5-O6-C7 -93°; C5-O6-C7-O8 -4°; O6-C7-O9-C10 -177°; C7-O9-C10-S11 76°	0.000
2	C1-Si2-C5-O6 -63°; Si2-C5-O6-C7 -95°; C5-O6-C7-O8 -2°; O6-C7-O9-C10 178°; C7-O9-C10-S11 -76°	0.020
3	C1-Si2-C5-O6 59°; Si2-C5-O6-C7 -179°; C5-O6-C7-O8 0°; O6-C7-O9-C10 -179°; C7-O9-C10-S11 -175°	0.114
4	C1-Si2-C5-O6 55°; Si2-C5-O6-C7 -93°; C5-O6-C7-O8 -3°; O6-C7-O9-C10 179°; C7-O9-C10-S11 175°	0.124
5	C1-Si2-C5-O6 -179°; Si2-C5-O6-C7 -136°; C5-O6-C7-O8 1°; O6-C7-O9-C10 -179°; C7-O9-C10-S11 177°	0.141

O=CCCC(=O)CF:

conformer	shape	relative energy (eV)
1	O1-C2-C3-C4 3°; C2-C3-C4-C5 69°; C3-C4-C5-O6 16°; C4-C5-C7-F8 -11°	0.000
2	O1-C2-C3-C4 -2°; C2-C3-C4-C5 178°; C3-C4-C5-O6 -2°; C4-C5-C7-F8 0°	0.048
3	O1-C2-C3-C4 0°; C2-C3-C4-C5 66°; C3-C4-C5-O6 39°; C4-C5-C7-F8 -174°	0.060
4	O1-C2-C3-C4 0°; C2-C3-C4-C5 -179°; C3-C4-C5-O6 1°; C4-C5-C7-F8 -179°	0.123

C#CC/C=C\c1cccc(C#C)c1:

conformer	shape	relative energy (eV)
1	C2-C3-C4-C5 104°; C4-C5-C6-C7 -40°	0.000
2	C2-C3-C4-C5 -103°; C4-C5-C6-C7 -141°	0.003
3	C2-C3-C4-C5 -140°; C4-C5-C6-C7 -40°	0.028

C[Si](C)(C)/C=C(/O)CCCO:

conformer	shape	relative energy (eV)
1	C1-Si2-C5-C6 -69°; C5-C6-O7-H22 1°; C5-C6-C8-C9 -99°; C6-C8-C9-C10 -53°; C8-C9-C10-O11 -54°	0.000
2	C1-Si2-C5-C6 175°; C5-C6-O7-H22 173°; C5-C6-C8-C9 -103°; C6-C8-C9-C10 -50°; C8-C9-C10-O11 -48°; hydrogen bond O7-H···O11 1.92 Å	0.015
3	C1-Si2-C5-C6 -69°; C5-C6-O7-H22 2°; C5-C6-C8-C9 130°; C6-C8-C9-C10 -65°; C8-C9-C10-O11 -67°	0.031
4	C1-Si2-C5-C6 174°; C5-C6-O7-H22 0°; C5-C6-C8-C9 -110°; C6-C8-C9-C10 -178°; C8-C9-C10-O11 61°	0.057
5	C1-Si2-C5-C6 -68°; C5-C6-O7-H22 0°; C5-C6-C8-C9 -108°; C6-C8-C9-C10 178°; C8-C9-C10-O11 62°	0.062

C[Si](C)(C)/C=C(\O)CCCO:

conformer	shape	relative energy (eV)
1	C1-Si2-C5-C6 -61°; C5-C6-O7-H22 174°; C5-C6-C8-C9 -121°; C6-C8-C9-C10 -101°; C8-C9-C10-O11 62°; hydrogen bond O7-H···O11 1.79 Å	0.000
2	C1-Si2-C5-C6 122°; C5-C6-O7-H22 -2°; C5-C6-C8-C9 94°; C6-C8-C9-C10 52°; C8-C9-C10-O11 55°	0.030
3	C1-Si2-C5-C6 179°; C5-C6-O7-H22 -3°; C5-C6-C8-C9 -99°; C6-C8-C9-C10 -72°; C8-C9-C10-O11 74°	0.103
4	C1-Si2-C5-C6 -61°; C5-C6-O7-H22 0°; C5-C6-C8-C9 116°; C6-C8-C9-C10 -61°; C8-C9-C10-O11 -62°	0.104
5	C1-Si2-C5-C6 -176°; C5-C6-O7-H22 2°; C5-C6-C8-C9 -115°; C6-C8-C9-C10 -179°; C8-C9-C10-O11 -62°	0.126